Conformers of COC(=O)[C@@H](O)C(=O)OCC(C)C (computed, gas phase, atoms numbered as in the SMILES, hydrogens last, machine-learned potential, ±0.004 eV)

conformer: shape | ΔE (eV)
- 1: C1-O2-C3-O4 -3°; O2-C3-C5-O6 -63°; C3-C5-O6-H18 110°; C3-C5-C7-O8 -119°; C5-C7-O9-C10 -173°; hydrogen bond O6-H···O8 2.07 Å | 0.000
- 2: C1-O2-C3-O4 -2°; O2-C3-C5-O6 149°; C3-C5-O6-H18 80°; C3-C5-C7-O8 -99°; C5-C7-O9-C10 -173° | 0.011
- 3: C1-O2-C3-O4 -1°; O2-C3-C5-O6 178°; C3-C5-O6-H18 13°; C3-C5-C7-O8 117°; C5-C7-O9-C10 177°; hydrogen bond O6-H···O4 2.08 Å | 0.013
- 4: C1-O2-C3-O4 -1°; O2-C3-C5-O6 177°; C3-C5-O6-H18 12°; C3-C5-C7-O8 122°; C5-C7-O9-C10 -180°; hydrogen bond O6-H···O4 2.07 Å | 0.021
- 5: C1-O2-C3-O4 -2°; O2-C3-C5-O6 136°; C3-C5-O6-H18 98°; C3-C5-C7-O8 -113°; C5-C7-O9-C10 -178°; hydrogen bond O6-H···O8 2.11 Å | 0.031